# Calculated conformers (isolated molecules, atoms numbered as in the SMILES, hydrogens last, ±0.4 kJ/mol)

## CS(=O)(=O)Cc1nccnc1/N=N/c1cncnn1

conformer,shape,ΔE (kJ/mol)
1,C1-S2-C5-C6 -65°; S2-C5-C6-N7 96°; N10-C11-N12-N13 -28°; N12-N13-C14-C15 39°,0.0
2,C1-S2-C5-C6 -68°; S2-C5-C6-N7 93°; N10-C11-N12-N13 -36°; N12-N13-C14-C15 145°,4.7
3,C1-S2-C5-C6 -68°; S2-C5-C6-N7 95°; N10-C11-N12-N13 -36°; N12-N13-C14-C15 -18°,6.3
4,C1-S2-C5-C6 -136°; S2-C5-C6-N7 -101°; N10-C11-N12-N13 31°; N12-N13-C14-C15 152°,6.5

## C=C/C=C(\OC(F)(F)F)C(=O)C#N

conformer,shape,ΔE (kJ/mol)
1,C1-C2-C3-C4 -180°; C3-C4-O5-C6 114°; C4-O5-C6-F7 119°; C3-C4-C10-O11 178°,0.0
2,C1-C2-C3-C4 -180°; C3-C4-O5-C6 -96°; C4-O5-C6-F7 -53°; C3-C4-C10-O11 10°,0.4
3,C1-C2-C3-C4 -18°; C3-C4-O5-C6 -99°; C4-O5-C6-F7 -53°; C3-C4-C10-O11 -171°,12.1
4,C1-C2-C3-C4 -19°; C3-C4-O5-C6 -97°; C4-O5-C6-F7 -54°; C3-C4-C10-O11 12°,16.4
5,C1-C2-C3-C4 -180°; C3-C4-O5-C6 -1°; C4-O5-C6-F7 -60°; C3-C4-C10-O11 0°,18.1

17
C=C/C=C(\OC(F)(F)F)C(=O)C#N conformer 1, 0.0 kJ/mol
C 2.5611 -0.8166 1.5271
C 1.2685 -0.6798 1.2020
C 0.8629 -0.2849 -0.1268
C -0.4134 -0.1238 -0.5177
O -1.4475 -0.4371 0.3380
C -2.2625 0.5579 0.7904
F -3.5053 0.3493 0.4069
F -2.2403 0.5543 2.1187
F -1.8755 1.7572 0.3747
C -0.8068 0.2596 -1.8806
O -1.9515 0.3778 -2.2435
C 0.3060 0.5062 -2.8194
N 1.1746 0.6986 -3.5587
H 3.3422 -0.6371 0.8006
H 2.8607 -1.1092 2.5218
H 0.4915 -0.8611 1.9316
H 1.6355 -0.1114 -0.8652

17
C=C/C=C(\OC(F)(F)F)C(=O)C#N conformer 2, 0.4 kJ/mol
C 0.6261 2.2415 2.2170
C 0.0220 1.4235 1.3446
C 0.7685 0.7419 0.3139
C 0.2511 -0.0868 -0.6064
O -1.1138 -0.3349 -0.6938
C -1.5553 -1.4468 -0.0500
F -0.8771 -2.5340 -0.4085
F -1.4402 -1.3311 1.2714
F -2.8229 -1.6053 -0.3533
C 1.0906 -0.6610 -1.6789
O 2.2955 -0.5807 -1.7031
C 0.3702 -1.3252 -2.7817
N -0.1654 -1.8378 -3.6696
H 1.6941 2.4077 2.1794
H 0.0660 2.7555 2.9831
H -1.0450 1.2603 1.3916
H 1.8357 0.9133 0.2441

17
C=C/C=C(\OC(F)(F)F)C(=O)C#N conformer 3, 12.1 kJ/mol
C 1.0955 -2.0373 1.0609
C -0.2085 -1.7341 1.0171
C -0.8426 -0.7644 0.1362
C -0.2889 0.2425 -0.5622
O 1.0714 0.4911 -0.5676
C 1.5065 1.4706 0.2686
F 0.8585 2.6148 0.0978
F 2.7862 1.6527 0.0245
F 1.3601 1.1241 1.5466
C -1.0577 1.0670 -1.5148
O -0.5657 1.8728 -2.2642
C -2.5173 0.8362 -1.5301
N -3.6613 0.6647 -1.5497
H 1.4460 -2.8045 1.7348
H 1.8230 -1.5520 0.4301
H -0.8910 -2.2788 1.6558
H -1.9143 -0.8653 0.0161

17
C=C/C=C(\OC(F)(F)F)C(=O)C#N conformer 4, 16.4 kJ/mol
C 1.5252 -0.3696 -2.0784
C 0.2199 -0.6688 -2.1028
C -0.7889 -0.2099 -1.1606
C -0.6395 0.2973 0.0725
O 0.5971 0.5119 0.6684
C 1.0200 -0.4685 1.5112
F 0.1206 -0.7373 2.4546
F 1.2633 -1.6049 0.8667
F 2.1304 -0.0518 2.0761
C -1.8139 0.8016 0.8220
O -2.9589 0.6096 0.4916
C -1.5159 1.6252 2.0095
N -1.3133 2.2967 2.9295
H 1.9611 0.2517 -1.3118
H 2.1769 -0.7398 -2.8555
H -0.1609 -1.2715 -2.9164
H -1.8231 -0.2718 -1.4767

## CC(=O)C/C(O)=C/C(=O)C[Si](C)(C)C

conformer,shape,ΔE (kJ/mol)
1,C1-C2-C4-C5 86°; C2-C4-C5-O6 -76°; C4-C5-O6-H20 178°; C5-C7-C8-O9 -2°; C7-C8-C10-Si11 -85°; hydrogen bond O6-H···O9 1.62 Å,0.0
2,C1-C2-C4-C5 80°; C2-C4-C5-O6 -82°; C4-C5-O6-H20 178°; C5-C7-C8-O9 -1°; C7-C8-C10-Si11 -89°; hydrogen bond O6-H···O9 1.61 Å,0.1
3,C1-C2-C4-C5 86°; C2-C4-C5-O6 -78°; C4-C5-O6-H20 178°; C5-C7-C8-O9 -2°; C7-C8-C10-Si11 -89°; hydrogen bond O6-H···O9 1.61 Å,0.2
4,C1-C2-C4-C5 -79°; C2-C4-C5-O6 87°; C4-C5-O6-H20 -177°; C5-C7-C8-O9 2°; C7-C8-C10-Si11 83°; hydrogen bond O6-H···O9 1.61 Å,0.2
5,C1-C2-C4-C5 -76°; C2-C4-C5-O6 81°; C4-C5-O6-H20 -178°; C5-C7-C8-O9 1°; C7-C8-C10-Si11 -93°; hydrogen bond O6-H···O9 1.62 Å,1.1

## CC(=O)C/C(O)=C\C(=O)C[Si](C)(C)C

conformer,shape,ΔE (kJ/mol)
1,C1-C2-C4-C5 -151°; C2-C4-C5-O6 -38°; C4-C5-O6-H20 18°; C5-C7-C8-O9 4°; C7-C8-C10-Si11 -90°; hydrogen bond O6-H···O3 1.77 Å,0.0
2,C1-C2-C4-C5 -152°; C2-C4-C5-O6 -38°; C4-C5-O6-H20 19°; C5-C7-C8-O9 3°; C7-C8-C10-Si11 89°; hydrogen bond O6-H···O3 1.77 Å,0.1
3,C1-C2-C4-C5 177°; C2-C4-C5-O6 1°; C4-C5-O6-H20 1°; C5-C7-C8-O9 0°; C7-C8-C10-Si11 89°; hydrogen bond O6-H···O3 1.70 Å,0.6

## CP(C)c1cc(-c2ccco2)[nH]n1

conformer,shape,ΔE (kJ/mol)
1,C1-P2-C4-C5 -130°; C5-C6-C7-C8 0°,0.0
2,C1-P2-C4-C5 -174°; C5-C6-C7-C8 -2°,1.1
3,C1-P2-C4-C5 -130°; C5-C6-C7-C8 180°,5.5
4,C1-P2-C4-C5 -75°; C5-C6-C7-C8 -179°,6.4

## Cc1ccc(COC(=S)CC(C)C)cc1

conformer,shape,ΔE (kJ/mol)
1,C4-C5-C6-O7 -58°; C5-C6-O7-C8 -81°; C6-O7-C8-S9 -6°; O7-C8-C10-C11 -62°; C8-C10-C11-C12 180°,0.0
2,C4-C5-C6-O7 -66°; C5-C6-O7-C8 -85°; C6-O7-C8-S9 -8°; O7-C8-C10-C11 -63°; C8-C10-C11-C12 -179°,0.0
3,C4-C5-C6-O7 -89°; C5-C6-O7-C8 -179°; C6-O7-C8-S9 1°; O7-C8-C10-C11 107°; C8-C10-C11-C12 177°,1.0
4,C4-C5-C6-O7 -92°; C5-C6-O7-C8 -176°; C6-O7-C8-S9 0°; O7-C8-C10-C11 -58°; C8-C10-C11-C12 -59°,1.4
5,C4-C5-C6-O7 -75°; C5-C6-O7-C8 178°; C6-O7-C8-S9 0°; O7-C8-C10-C11 -65°; C8-C10-C11-C12 -60°,1.9